# Reaction enthalpies from bond strengths (calculated, isolated molecules, 298.15 K, bond dissociation enthalpies in kJ/mol, ±1.9 kJ/mol)

NC=NO + CCl → CC=NO + NCl: ΔH 116.2 kJ/mol
  broken: C-N in NC=NO 432.7, C-Cl in CCl 349.7
  formed: C-C in CC=NO 409.8, N-Cl in NCl 256.4

C=COC(C=C)CO + Br → C=CBr + C=COCCO: ΔH 34.5 kJ/mol
  broken: C-C in C=COC(C=C)CO 413.9, Br-H in Br 364.7
  formed: C-Br in C=CBr 333.9, C-H in C=COCCO 410.2